Electron affinities of radicals (calculated, gas phase, 298.15 K, from a machine-learned potential, ±0.02 eV):

radical: anion; electron affinity (eV)
- N#CC1=CC=C(Cl)[N]1: N#Cc1ccc(Cl)[n-]1; 3.325
- [NH]C(=O)c1ccc(-c2ccccc2)[nH]1: [NH-]C(=O)c1ccc(-c2ccccc2)[nH]1; 3.146
- NC(=O)C1=CC=C(c2ccccc2)[N]1: NC(=O)c1ccc(-c2ccccc2)[n-]1; 2.802
- [NH]C(=O)c1ccc(CN)[nH]1: [NH-]C(=O)c1ccc(CN)[nH]1; 2.998
- NCC1=CC=C(C(N)=O)[N]1: NCc1ccc(C(N)=O)[n-]1; 2.801
- NCC1=CC=C(Cc2ccccc2)[N]1: NCc1ccc(Cc2ccccc2)[n-]1; 2.298
- [NH]c1ccc(Cl)[nH]1: [NH-]c1ccc(Cl)[nH]1; 1.200
- NC1=CC=C(Cl)[N]1: Nc1ccc(Cl)[n-]1; 1.809
- [NH]c1ccc(F)[nH]1: [NH-]c1ccc(F)[nH]1; 1.003
- NC1=CC=C(F)[N]1: Nc1ccc(F)[n-]1; 1.610
- [O]C(=O)c1ccc(C(=O)O)[nH]1: O=C([O-])c1ccc(C(=O)O)[nH]1; 4.052
- O=C(O)C1=CC=C(C(=O)O)[N]1: O=C(O)c1ccc(C(=O)O)[n-]1; 3.788